# Conformers (calculated, gas phase, atoms numbered as in the SMILES, hydrogens last, ±0.4 kJ/mol)

## CO/C=C\OCC(F)F

| conformer | shape | energy above the lowest (kJ/mol) |
| --- | --- | --- |
| 1 | C1-O2-C3-C4 -165°; C3-C4-O5-C6 -4°; C4-O5-C6-C7 81°; O5-C6-C7-F8 -173° | 0.00 |
| 2 | C1-O2-C3-C4 153°; C3-C4-O5-C6 -25°; C4-O5-C6-C7 -166°; O5-C6-C7-F8 70° | 0.64 |
| 3 | C1-O2-C3-C4 4°; C3-C4-O5-C6 -140°; C4-O5-C6-C7 76°; O5-C6-C7-F8 65° | 1.52 |
| 4 | C1-O2-C3-C4 -10°; C3-C4-O5-C6 137°; C4-O5-C6-C7 179°; O5-C6-C7-F8 69° | 2.22 |
| 5 | C1-O2-C3-C4 -178°; C3-C4-O5-C6 -169°; C4-O5-C6-C7 84°; O5-C6-C7-F8 172° | 2.91 |

## C[C@@H]1CC[C@H]2CCN([C@@H](O)B(O)O)C[C@@]2(CC2CCC2)N1

| conformer | shape | energy above the lowest (kJ/mol) |
| --- | --- | --- |
| 1 | C7-N8-C9-O10 177°; N8-C9-O10-H36 64°; N8-C9-B11-O12 146°; C9-B11-O12-H37 175°; C9-B11-O13-H38 10°; C1 on C2 equatorial; C6 on C5 equatorial; C14 on C15 axial; C16 on C15 equatorial; C4 on C5 axial; C9 on N8 equatorial; C16 on C15 axial; N21 on C15 equatorial | 0.00 |
| 2 | C7-N8-C9-O10 -169°; N8-C9-O10-H36 69°; N8-C9-B11-O12 111°; C9-B11-O12-H37 -1°; C9-B11-O13-H38 -176°; C1 on C2 equatorial; C6 on C5 equatorial; C14 on C15 axial; C16 on C15 equatorial; C4 on C5 axial; C9 on N8 equatorial; C16 on C15 axial; N21 on C15 equatorial | 2.01 |
| 3 | C7-N8-C9-O10 -61°; N8-C9-O10-H36 -73°; N8-C9-B11-O12 43°; C9-B11-O12-H37 -5°; C9-B11-O13-H38 3°; hydrogen bond O13-H···O10 2.17 Å | 10.32 |
| 4 | C7-N8-C9-O10 -170°; N8-C9-O10-H36 65°; N8-C9-B11-O12 111°; C9-B11-O12-H37 177°; C9-B11-O13-H38 -176°; C1 on C2 equatorial; C6 on C5 equatorial; C14 on C15 axial; C16 on C15 equatorial; C4 on C5 axial; C9 on N8 equatorial; C16 on C15 axial; N21 on C15 equatorial | 13.32 |

## C[C@@H]1CC[C@H]2CCN([C@H](O)B(O)O)C[C@@]2(CC2CCC2)N1

| conformer | shape | energy above the lowest (kJ/mol) |
| --- | --- | --- |
| 1 | C7-N8-C9-O10 59°; N8-C9-O10-H36 -125°; N8-C9-B11-O12 -37°; C9-B11-O12-H37 6°; C9-B11-O13-H38 180°; hydrogen bond O10-H···O13 2.28 Å | 0.00 |
| 2 | C7-N8-C9-O10 61°; N8-C9-O10-H36 73°; N8-C9-B11-O12 140°; C9-B11-O12-H37 -4°; C9-B11-O13-H38 5°; hydrogen bond O12-H···O10 2.19 Å | 4.67 |
| 3 | C7-N8-C9-O10 54°; N8-C9-O10-H36 75°; N8-C9-B11-O12 154°; C9-B11-O12-H37 177°; C9-B11-O13-H38 5°; hydrogen bond O13-H···N8 2.25 Å | 13.78 |
| 4 | C7-N8-C9-O10 65°; N8-C9-O10-H36 -104°; N8-C9-B11-O12 114°; C9-B11-O12-H37 179°; C9-B11-O13-H38 -180°; hydrogen bond O10-H···O12 2.19 Å | 30.46 |
| 5 | C7-N8-C9-O10 179°; N8-C9-O10-H36 -64°; N8-C9-B11-O12 43°; C9-B11-O12-H37 -10°; C9-B11-O13-H38 -175° | 35.46 |

## CN(C)CCc1ccc([N+](=O)[O-])cc1

| conformer | shape | energy above the lowest (kJ/mol) |
| --- | --- | --- |
| 1 | C1-N2-C4-C5 -69°; N2-C4-C5-C6 -174°; C4-C5-C6-C7 91°; C8-C9-N10-O11 -180° | 0.00 |
| 2 | C1-N2-C4-C5 163°; N2-C4-C5-C6 -66°; C4-C5-C6-C7 82°; C8-C9-N10-O11 1° | 0.03 |
| 3 | C1-N2-C4-C5 166°; N2-C4-C5-C6 -60°; C4-C5-C6-C7 -76°; C8-C9-N10-O11 -180° | 0.62 |
| 4 | C1-N2-C4-C5 -176°; N2-C4-C5-C6 57°; C4-C5-C6-C7 -167°; C8-C9-N10-O11 -180° | 3.28 |